# Computed tautomeric equilibria (gas phase, 298.15 K, from a machine-learned potential, ±0.4 kcal/mol)

tautomer A     tautomer B     ΔH (A to B) (kcal/mol)  ΔG (A to B) (kcal/mol)  B at equilibrium (%)
C=C(O)NCC=CCF  CC(=O)NCC=CCF  -25.0                   -25.8                   >99
CC(O)=NCC=CCF  CC(=O)NCC=CCF  -13.0                   -13.5                   >99